**Computed reaction enthalpies from bond strengths (gas phase, 298.15 K, bond dissociation enthalpies in kJ/mol, ±2 kJ/mol)**

CCC(C)(C)OC(C)=O + hydrogen fluoride (F) -> fluoromethane (CF) + CC(=O)OC(C)(C)C: ΔH 56.1 kJ/mol
  broken: C-C in CCC(C)(C)OC(C)=O 376.1, F-H in hydrogen fluoride (F) 570.3
  formed: C-F in fluoromethane (CF) 461.5, C-H in CC(=O)OC(C)(C)C 428.8